## Calculated proton affinities (isolated molecules, 298.15 K, from a machine-learned potential, ±0.5 kcal/mol)

### CC(C)CCCCC=O

ion formed: atom | proton affinity (kcal/mol)
- CC(C)CCCCC=[OH+]: O | 190.8

### CC(C)CCCCCO

- CC(C)CCCCC[OH2+]: O | 190.2